Effects of one substituent (calculated, gas phase, 298.15 K, from a machine-learned potential, ±0.02 eV):

Bond dissociation enthalpy:

{"substituent": "vinyl", "molecule": "C=CN1CCC(CO)C1", "product": "C=CN1[CH]CC(CO)C1 + [H]", "bond_dissociation_enthalpy_ev": 3.903}
{"substituent": "methylthio", "molecule": "CSN1CCC(CO)C1", "product": "CSN1[CH]CC(CO)C1 + [H]", "bond_dissociation_enthalpy_ev": 3.962}
{"substituent": "methoxycarbonyl", "molecule": "COC(=O)N1CCC(CO)C1", "product": "COC(=O)N1[CH]CC(CO)C1 + [H]", "bond_dissociation_enthalpy_ev": 3.992}
{"substituent": "dimethylamino", "molecule": "CN(C)N1CCC(CO)C1", "product": "CN(C)N1[CH]CC(CO)C1 + [H]", "bond_dissociation_enthalpy_ev": 3.993}
{"substituent": "tert-butyl", "molecule": "CC(C)(C)N1CCC(CO)C1", "product": "CC(C)(C)N1[CH]CC(CO)C1 + [H]", "bond_dissociation_enthalpy_ev": 4.002}
{"substituent": "aminomethyl", "molecule": "NCN1CCC(CO)C1", "product": "NCN1[CH]CC(CO)C1 + [H]", "bond_dissociation_enthalpy_ev": 4.009}
{"substituent": "isopropyl", "molecule": "CC(C)N1CCC(CO)C1", "product": "CC(C)N1[CH]CC(CO)C1 + [H]", "bond_dissociation_enthalpy_ev": 4.012}
{"substituent": "cyclopropyl", "molecule": "OCC1CCN(C2CC2)C1", "product": "OCC1C[CH]N(C2CC2)C1 + [H]", "bond_dissociation_enthalpy_ev": 4.019}
{"substituent": "methylsulfonyl", "molecule": "CS(=O)(=O)N1CCC(CO)C1", "product": "CS(=O)(=O)N1[CH]CC(CO)C1 + [H]", "bond_dissociation_enthalpy_ev": 4.023}
{"substituent": "ethyl", "molecule": "CCN1CCC(CO)C1", "product": "CCN1[CH]CC(CO)C1 + [H]", "bond_dissociation_enthalpy_ev": 4.038}
{"substituent": "hydroxymethyl", "molecule": "OCC1CCN(CO)C1", "product": "OCC1C[CH]N(CO)C1 + [H]", "bond_dissociation_enthalpy_ev": 4.044}
{"substituent": "amino", "molecule": "NN1CCC(CO)C1", "product": "NN1[CH]CC(CO)C1 + [H]", "bond_dissociation_enthalpy_ev": 4.080}

{"substituent": "vinyl", "molecule": "C=CCOC(=O)NCN(C)C", "product": "C=C[CH]OC(=O)NCN(C)C + [H]", "bond_dissociation_enthalpy_ev": 3.580}
{"substituent": "phenyl", "molecule": "CN(C)CNC(=O)OCc1ccccc1", "product": "CN(C)CNC(=O)O[CH]c1ccccc1 + [H]", "bond_dissociation_enthalpy_ev": 3.748}
{"substituent": "formyl", "molecule": "CN(C)CNC(=O)OCC=O", "product": "CN(C)CNC(=O)O[CH]C=O + [H]", "bond_dissociation_enthalpy_ev": 3.807}
{"substituent": "cyano", "molecule": "CN(C)CNC(=O)OCC#N", "product": "CN(C)CNC(=O)O[CH]C#N + [H]", "bond_dissociation_enthalpy_ev": 3.924}
{"substituent": "dimethylamino", "molecule": "CN(C)CNC(=O)OCN(C)C", "product": "CN(C)[CH]OC(=O)NCN(C)C + [H]", "bond_dissociation_enthalpy_ev": 4.181}
{"substituent": "amino", "molecule": "CN(C)CNC(=O)OCN", "product": "CN(C)CNC(=O)O[CH]N + [H]", "bond_dissociation_enthalpy_ev": 4.232}
{"substituent": "acetamido", "molecule": "CC(=O)NCOC(=O)NCN(C)C", "product": "CC(=O)N[CH]OC(=O)NCN(C)C + [H]", "bond_dissociation_enthalpy_ev": 4.261}
{"substituent": "tert-butyl", "molecule": "CN(C)CNC(=O)OCC(C)(C)C", "product": "CN(C)CNC(=O)O[CH]C(C)(C)C + [H]", "bond_dissociation_enthalpy_ev": 4.273}
{"substituent": "H", "molecule": "COC(=O)NCN(C)C", "product": "[CH2]OC(=O)NCN(C)C + [H]", "bond_dissociation_enthalpy_ev": 4.275}
{"substituent": "benzyl", "molecule": "CN(C)CNC(=O)OCCc1ccccc1", "product": "CN(C)CNC(=O)O[CH]Cc1ccccc1 + [H]", "bond_dissociation_enthalpy_ev": 4.293}
{"substituent": "bromo", "molecule": "CN(C)CNC(=O)OCBr", "product": "CN(C)CNC(=O)O[CH]Br + [H]", "bond_dissociation_enthalpy_ev": 4.304}
{"substituent": "acetoxy", "molecule": "CC(=O)OCOC(=O)NCN(C)C", "product": "CC(=O)O[CH]OC(=O)NCN(C)C + [H]", "bond_dissociation_enthalpy_ev": 4.411}

Deprotonation enthalpy:

{"substituent": "bromo", "molecule": "O=C(CCc1ccccc1)Nc1cccc(Br)c1", "product": "O=C(CCc1ccccc1)[N-]c1cccc(Br)c1", "deprotonation_enthalpy_ev": 14.806}
{"substituent": "chloro", "molecule": "O=C(CCc1ccccc1)Nc1cccc(Cl)c1", "product": "O=C(CCc1ccccc1)[N-]c1cccc(Cl)c1", "deprotonation_enthalpy_ev": 14.822}
{"substituent": "mercapto", "molecule": "O=C(CCc1ccccc1)Nc1cccc(S)c1", "product": "O=C(CCc1ccccc1)[N-]c1cccc(S)c1", "deprotonation_enthalpy_ev": 14.870}
{"substituent": "fluoro", "molecule": "O=C(CCc1ccccc1)Nc1cccc(F)c1", "product": "O=C(CCc1ccccc1)[N-]c1cccc(F)c1", "deprotonation_enthalpy_ev": 14.890}
{"substituent": "hydroxy", "molecule": "O=C(CCc1ccccc1)Nc1cccc(O)c1", "product": "O=C(CCc1ccccc1)[N-]c1cccc(O)c1", "deprotonation_enthalpy_ev": 14.941}
{"substituent": "H", "molecule": "O=C(CCc1ccccc1)Nc1ccccc1", "product": "O=C(CCc1ccccc1)[N-]c1ccccc1", "deprotonation_enthalpy_ev": 15.028}
{"substituent": "methyl", "molecule": "Cc1cccc(NC(=O)CCc2ccccc2)c1", "product": "Cc1cccc([N-]C(=O)CCc2ccccc2)c1", "deprotonation_enthalpy_ev": 15.051}
{"substituent": "amino", "molecule": "Nc1cccc(NC(=O)CCc2ccccc2)c1", "product": "Nc1cccc([N-]C(=O)CCc2ccccc2)c1", "deprotonation_enthalpy_ev": 15.075}